## Calculated deprotonation enthalpies (gas phase, 298.15 K, ±2 kJ/mol)

### CC(C)C(O)C(=O)OCN

ion formed: atom; deprotonation enthalpy (kJ/mol)
CC(C)C([O-])C(=O)OCN: O; 1532.6
CC(C)[C-](O)C(=O)OCN: C; 1540.6

### CC(=O)CN(C)C(=O)CC1CC1

CC(=O)[CH-]N(C)C(=O)CC1CC1: C; 1466.5
[CH2-]C(=O)CN(C)C(=O)CC1CC1: C; 1491.0
CC(=O)CN(C)C(=O)[CH-]C1CC1: C; 1525.5

### NCC(N)C(=O)NCC1CC1

NCC(N)C(=O)[N-]CC1CC1: N; 1484.8
NC[C-](N)C(=O)NCC1CC1: C; 1574.8

### CC(CCC(=O)O)C(N)=O

CC(CCC(=O)[O-])C(N)=O: O; 1385.5
CC(CCC(=O)O)C([NH-])=O: N; 1413.6
CC(C[CH-]C(=O)O)C(N)=O: C; 1482.0
C[C-](CCC(=O)O)C(N)=O: C; 1488.2

### OCCC1CCCS1

[O-]CCC1CCCS1: O; 1549.5

### COC(=O)C1CCCC(NC(C)=O)N1

COC(=O)C1CCCC([N-]C(C)=O)N1: N; 1475.7
COC(=O)[C-]1CCCC(NC(C)=O)N1: C; 1512.9
[CH2-]C(=O)NC1CCCC(C(=O)OC)N1: C; 1546.9
COC(=O)C1CCCC(NC(C)=O)[N-]1: N; 1558.4